Electron affinities of radicals, computed (isolated molecules, 298.15 K, from a machine-learned potential, ±0.5 kcal/mol):

radical: anion, electron affinity (kcal/mol)
[C]#CC1CN(S)CCO1: [C-]#CC1CN(S)CCO1, 75.5
C#CC1CN([S])CCO1: C#CC1CN([S-])CCO1, 37.3
[CH2]S(=O)(=O)c1nnoc1C=O: [CH2-]S(=O)(=O)c1nnoc1C=O, 75.2
[CH2]S(=O)(=O)c1ncc(C(=O)OC)cn1: [CH2-]S(=O)(=O)c1ncc(C(=O)OC)cn1, 61.3
[NH]C(=O)CN(C=O)CCC(=O)O: [NH-]C(=O)CN(C=O)CCC(=O)O, 80.2
NC(=O)[CH]N(C=O)CCC(=O)O: NC(=O)[CH-]N(C=O)CCC(=O)O, 56.1
NC(=O)CN(C=O)C[CH]C(=O)O: NC(=O)CN(C=O)C[CH-]C(=O)O, 61.9
NC(=O)CN(C=O)CCC([O])=O: NC(=O)CN(C=O)CCC(=O)[O-], 96.0
[CH2]C(=O)C(=O)CN(C)C: [CH2-]C(=O)C(=O)CN(C)C, 55.2
CC(=O)C(=O)[CH]N(C)C: CC(=O)C(=O)[CH-]N(C)C, 34.5
CC(C)(C)C1[CH]C(=O)N(Br)CC1: CC(C)(C)C1[CH-]C(=O)N(Br)CC1, 44.1
[CH2]S(=O)(=O)CC(=O)OCCl: [CH2-]S(=O)(=O)CC(=O)OCCl, 61.5
CS(=O)(=O)[CH]C(=O)OCCl: CS(=O)(=O)[CH-]C(=O)OCCl, 80.6